**Geometry (calculated, gas phase, Å, at the energy minimum)**

21
C10H8BrNS
C -0.109 -3.226 -0.193
C -0.129 -2.695 1.112
H -0.031 -2.754 -2.270
H 0.071 -0.393 -3.150
C 0.095 1.297 -1.852
C 0.072 1.710 -0.487
H 0.947 2.966 1.999
C -0.088 -1.346 1.349
C -0.005 -0.969 -1.061
H -0.102 -0.942 2.350
N 0.015 0.885 0.527
C 0.056 -0.036 -2.128
H 0.110 4.535 1.863
H -0.826 3.019 1.960
C -0.024 -0.455 0.255
S 0.123 3.439 -0.203
H -0.141 -4.296 -0.337
C -0.048 -2.366 -1.260
H 0.142 2.040 -2.635
C 0.084 3.482 1.591
Br -0.212 -3.894 2.568
SMILES: CSc1ccc2ccc(Br)cc2n1

33
C14H17NS
H 0.041 -1.579 -3.077
H 2.526 -1.042 -3.123
H -0.487 -1.054 4.809
H 2.957 -1.422 1.472
H 2.183 0.322 -4.182
C 2.267 0.017 -3.139
C 0.625 1.784 -2.526
H 3.087 0.582 -2.695
C -1.498 -0.255 3.067
C -0.166 -0.509 -3.120
H 1.623 -1.500 3.629
C -0.184 -0.202 1.034
H 0.565 2.084 -3.573
C 2.092 -0.993 0.983
H 1.403 2.378 -2.044
H -3.704 1.645 2.456
H -0.323 2.001 -2.040
H -2.205 0.477 1.166
C -1.393 0.047 1.732
C 0.978 -0.103 -0.958
C 0.783 -1.069 3.101
H -4.281 0.008 2.044
C -4.080 0.706 2.853
C -0.389 -0.822 3.757
H -1.123 -0.324 -2.636
N -0.136 0.118 -0.285
H -5.000 0.891 3.402
S -2.934 0.003 4.041
H -0.237 -0.216 -4.168
C 0.916 -0.766 1.722
H 3.023 -0.834 -0.924
C 0.944 0.289 -2.430
C 2.127 -0.666 -0.348
SMILES: CSc1ccc2ccc(C(C)(C)C)nc2c1

25
C11H10N2OS
H 1.369 -1.939 3.336
C 1.080 -1.424 2.431
C 0.094 1.520 -3.246
C -0.244 -0.907 2.308
H -1.549 2.015 -4.308
C 1.874 0.339 -1.983
H 2.501 0.538 -2.839
S -1.301 -1.165 3.684
C -0.290 0.587 -0.933
N -1.253 1.633 -3.428
H -3.169 -0.897 2.203
C 0.538 0.796 -2.013
H -3.532 -0.500 3.903
H 3.369 -0.690 -0.859
H -2.640 0.656 2.879
H -1.882 1.015 -2.952
H 2.959 -1.625 1.448
C -2.811 -0.394 3.096
H -1.305 0.959 -0.901
C 1.512 -0.565 0.230
O 0.894 1.998 -4.028
C 1.946 -1.250 1.395
C 0.180 -0.097 0.209
N -0.686 -0.272 1.254
C 2.348 -0.332 -0.886
SMILES: CSc1ccc2ccc(C(N)=O)cc2n1

24
C11H11NS
C 0.183 -0.742 -0.966
H 0.617 -3.099 -4.251
H -1.805 4.000 0.736
H 2.156 -1.175 2.349
C 1.607 -1.055 1.425
H 0.643 -1.394 -3.766
C 0.651 -0.014 1.322
C 1.834 -1.898 0.374
C -1.243 1.943 0.925
H -3.030 2.986 1.485
C 0.420 -2.406 -3.436
H -2.741 2.876 -0.263
C -2.269 3.014 0.705
H 0.895 0.800 3.311
H 2.565 -2.692 0.458
H -0.624 -2.486 -3.143
N -1.001 1.117 -0.070
H -0.389 -0.585 -1.867
S 1.507 -2.904 -2.099
C 0.367 0.889 2.370
C 1.113 -1.746 -0.842
H -0.817 2.568 2.955
C -0.573 1.861 2.175
C -0.064 0.141 0.113
SMILES: CSc1ccc2ccc(C)nc2c1

28
C13H13NS
H -0.693 2.872 3.738
C 0.910 -0.149 -1.302
H -2.112 -1.394 2.783
H 3.132 1.276 -4.391
C 1.059 -2.476 -1.953
H 1.550 1.469 -3.614
H 1.131 0.901 -1.419
N -0.349 0.476 0.617
C -1.484 -1.188 1.927
H 0.261 2.405 2.243
S 2.401 -0.782 -3.556
C -0.227 -1.877 0.005
C -1.586 1.243 2.521
H 3.029 1.350 -2.623
C -1.110 0.150 1.643
C 0.276 -2.847 -0.897
C -0.690 2.436 2.752
H 0.029 -3.889 -0.740
C 0.094 -0.515 -0.202
H -2.203 0.927 3.349
C -1.044 -2.194 1.111
H -1.312 -3.225 1.301
H 1.438 -3.220 -2.642
C 1.385 -1.108 -2.164
C -1.907 2.583 1.902
H -2.753 3.122 2.301
C 2.531 1.007 -3.526
H -1.755 2.648 0.836
SMILES: CSc1ccc2ccc(C3CC3)nc2c1

23
C11H9NOS
H 2.771 -2.430 1.511
O -0.183 1.920 -4.623
H 1.427 -3.530 1.097
H 2.401 -3.818 2.549
C -0.224 1.138 -2.376
C 1.973 -3.053 1.907
C 0.553 -0.830 0.506
C -1.541 2.047 -0.608
H 1.260 -1.496 0.036
C 0.217 1.134 -3.798
C -0.723 -0.007 2.391
C 0.219 -0.920 1.836
C -1.166 2.087 -1.924
C -0.976 1.071 0.241
N 0.328 0.209 -1.620
H 0.948 0.345 -4.037
H -1.558 2.809 -2.624
S 0.869 -2.101 2.954
C -1.302 0.957 1.616
H -2.260 2.750 -0.208
H -2.019 1.643 2.046
H -0.976 -0.089 3.440
C -0.037 0.165 -0.311
SMILES: CSc1ccc2ccc(C=O)nc2c1